Conformers of CCO[C@@H]1CC[C@@H]2CCC[C@@]23CC[C@H](Cl)[C@H]13, computed (gas phase, atoms numbered as in the SMILES, hydrogens last, machine-learned potential, ±0.4 kJ/mol):

conformer: shape | energy above the lowest (kJ/mol)
1: C1-C2-O3-C4 179°; C2-O3-C4-C5 -102°; O3 on C4 axial; C8 on C7 equatorial; C10 on C11 axial; C12 on C11 equatorial; C14 on C16 equatorial | 0.0
2: C1-C2-O3-C4 -180°; C2-O3-C4-C5 -96°; O3 on C4 axial; C8 on C7 equatorial; C10 on C11 axial; C12 on C11 equatorial; C14 on C16 equatorial | 0.2
3: C1-C2-O3-C4 76°; C2-O3-C4-C5 -116°; O3 on C4 axial; C8 on C7 equatorial; C10 on C11 axial; C12 on C11 equatorial; C14 on C16 equatorial | 4.4